Relaxed molecules, computed positions (Å). Atoms in the order of the SMILES, hydrogens last

atom,x (Å),y (Å),z (Å)
C1,-3.333,0.030,1.230
C2,-1.869,-0.160,0.927
O3,-1.375,-1.259,0.799
C4,-1.065,1.113,0.769
N5,0.365,0.902,0.774
C6,0.877,0.218,-0.401
C7,1.685,-1.021,-0.004
N8,1.974,-1.821,-1.205
C9,1.700,1.178,-1.266
O10,1.728,2.365,-1.064
O11,2.378,0.612,-2.261
H12,-3.759,0.816,0.608
H13,-3.442,0.342,2.269
H14,-3.866,-0.902,1.078
H15,-1.328,1.782,1.591
H16,-1.439,1.596,-0.149
H17,0.811,1.812,0.802
H18,0.048,-0.126,-1.029
H19,2.631,-0.707,0.438
H20,1.110,-1.556,0.746
H21,1.151,-2.351,-1.468
H22,2.708,-2.491,-1.023
H23,2.309,-0.369,-2.160

Bonds of each atom but hydrogen, with their lengths:
C1: C2 1.507, H12 1.089, H13 1.090, H14 1.084
C2: C1 1.507, O3 1.212, C4 1.514
O3: C2 1.212
C4: C2 1.514, N5 1.445, H15 1.092, H16 1.103
N5: C4 1.445, C6 1.453, H17 1.014
C6: N5 1.453, C7 1.532, C9 1.532, H18 1.095
C7: C6 1.532, N8 1.472, H19 1.090, H20 1.086
N8: C7 1.472, H21 1.014, H22 1.010
C9: C6 1.532, O10 1.204, O11 1.330
O10: C9 1.204
O11: C9 1.330, H23 0.989

Double bonds: C2=O3, C9=O10

SMILES: CC(=O)CN[C@H](CN)C(=O)O

atom,x (Å),y (Å),z (Å)
C1,1.690,-0.680,0.739
C2,0.934,-1.203,-0.225
C3,-0.557,-1.324,-0.116
C4,-1.017,-2.777,-0.093
C5,-0.564,-3.609,-1.282
O6,-0.126,-4.720,-1.177
O7,-0.709,-3.030,-2.486
O8,-1.225,-0.716,-1.231
C9,-0.979,0.683,-1.379
C10,-1.550,1.456,-0.235
C11,-0.903,2.316,0.553
C12,0.536,2.712,0.447
C13,1.251,2.588,1.767
O14,0.788,2.139,2.781
O15,2.516,3.041,1.679
H16,2.766,-0.647,0.655
H17,1.244,-0.286,1.645
H18,1.387,-1.600,-1.128
H19,-0.886,-0.835,0.806
H20,-2.108,-2.791,-0.070
H21,-0.646,-3.266,0.804
H22,-1.026,-2.119,-2.354
H23,0.089,0.862,-1.503
H24,-1.479,0.952,-2.308
H25,-2.601,1.271,-0.041
H26,-1.455,2.792,1.353
H27,1.088,2.113,-0.275
H28,0.634,3.751,0.122
H29,2.911,2.922,2.552

Bonds of each atom but hydrogen, with their lengths:
C1: C2 1.332, H16 1.080, H17 1.084
C2: C1 1.332, C3 1.500, H18 1.085
C3: C2 1.500, C4 1.524, O8 1.435, H19 1.094
C4: C3 1.524, C5 1.520, H20 1.091, H21 1.087
C5: C4 1.520, O6 1.199, O7 1.344
O6: C5 1.199
O7: C5 1.344, H22 0.974
O8: C3 1.435, C9 1.428
C9: O8 1.428, C10 1.494, H23 1.090, H24 1.089
C10: C9 1.494, C11 1.334, H25 1.085
C11: C10 1.334, C12 1.496, H26 1.082
C12: C11 1.496, C13 1.506, H27 1.088, H28 1.093
C13: C12 1.506, O14 1.202, O15 1.347
O14: C13 1.202
O15: C13 1.347, H29 0.966

Double bonds: C1=C2, C5=O6, C10=C11, C13=O14

SMILES: C=C[C@H](CC(=O)O)OC/C=C\CC(=O)O

atom,x (Å),y (Å),z (Å)
N1,3.865,0.452,-0.032
C2,2.936,1.119,-0.955
C3,1.733,0.245,-1.281
C4,0.686,0.108,-0.184
C5,1.112,-0.715,1.029
O6,1.922,0.014,1.919
O7,-0.420,-0.533,-0.822
C8,-1.661,-0.397,-0.276
C9,-2.684,-1.065,-0.952
C10,-3.989,-0.981,-0.496
C11,-4.294,-0.234,0.640
C12,-3.273,0.422,1.310
C13,-1.954,0.348,0.865
H14,4.643,1.062,0.182
H15,4.255,-0.372,-0.471
H16,3.423,1.399,-1.892
H17,2.601,2.039,-0.476
H18,1.226,0.675,-2.145
H19,2.066,-0.753,-1.580
H20,0.396,1.108,0.154
H21,1.609,-1.628,0.678
H22,0.222,-1.019,1.578
H23,2.762,0.166,1.449
H24,-2.430,-1.639,-1.831
H25,-4.772,-1.503,-1.028
H26,-5.311,-0.172,0.998
H27,-3.491,0.998,2.200
H28,-1.180,0.856,1.420

Bonds of each atom but hydrogen, with their lengths:
N1: C2 1.470, H14 1.012, H15 1.012
C2: N1 1.470, C3 1.522, H16 1.092, H17 1.090
C3: C2 1.522, C4 1.523, H18 1.090, H19 1.094
C4: C3 1.523, C5 1.526, O7 1.429, H20 1.095
C5: C4 1.526, O6 1.407, H21 1.097, H22 1.089
O6: C5 1.407, H23 0.974
O7: C4 1.429, C8 1.363
C8: O7 1.363, C9 1.396, C13 1.394
C9: C8 1.396, C10 1.385, H24 1.080
C10: C9 1.385, C11 1.393, H25 1.081
C11: C10 1.393, C12 1.386, H26 1.080
C12: C11 1.386, C13 1.394, H27 1.082
C13: C8 1.394, C12 1.394, H28 1.079

Aromatic bonds: C8:C9, C8:C13, C9:C10, C10:C11, C11:C12, C12:C13

SMILES: NCC[C@H](CO)Oc1ccccc1

atom,x (Å),y (Å),z (Å)
C1,-0.027,1.559,2.970
C2,0.028,0.930,1.788
C3,-1.154,0.705,0.979
C4,-1.211,0.089,-0.220
C5,-0.068,-0.466,-0.911
N6,-0.224,-1.035,-2.049
C7,0.968,-1.539,-2.629
F8,1.559,-2.463,-1.857
F9,0.701,-2.105,-3.796
F10,1.875,-0.575,-2.847
H11,-0.966,1.921,3.366
H12,0.860,1.722,3.560
H13,0.986,0.583,1.424
H14,-2.082,1.080,1.396
H15,-2.158,-0.017,-0.731
H16,0.914,-0.389,-0.445

Bonds of each atom but hydrogen, with their lengths:
C1: C2 1.340, H11 1.081, H12 1.078
C2: C1 1.340, C3 1.450, H13 1.082
C3: C2 1.450, C4 1.349, H14 1.084
C4: C3 1.349, C5 1.446, H15 1.081
C5: C4 1.446, N6 1.282, H16 1.090
N6: C5 1.282, C7 1.418
C7: N6 1.418, F8 1.341, F9 1.324, F10 1.341
F8: C7 1.341
F9: C7 1.324
F10: C7 1.341

Double bonds: C1=C2, C3=C4, C5=N6

SMILES: C=C/C=C\C=N\C(F)(F)F

atom,x (Å),y (Å),z (Å)
C1,0.663,1.694,2.470
C2,0.246,1.735,1.340
C3,-0.249,1.737,-0.032
C4,-0.379,0.368,-0.686
O5,-0.719,0.274,-1.855
N6,-0.119,-0.712,0.080
C7,-0.170,-2.020,-0.534
O8,0.807,-2.196,-1.523
H9,1.029,1.680,3.466
H10,-1.235,2.198,-0.079
H11,0.405,2.330,-0.671
H12,0.314,-0.575,0.977
H13,0.011,-2.762,0.236
H14,-1.168,-2.153,-0.951
H15,0.565,-1.598,-2.240

Bonds of each atom but hydrogen, with their lengths:
C1: C2 1.205, H9 1.061
C2: C1 1.205, C3 1.459
C3: C2 1.459, C4 1.523, H10 1.089, H11 1.090
C4: C3 1.523, O5 1.221, N6 1.349
O5: C4 1.221
N6: C4 1.349, C7 1.446, H12 1.005
C7: N6 1.446, O8 1.401, H13 1.085, H14 1.090
O8: C7 1.401, H15 0.964

Double bond: C4=O5
Triple bond: C1#C2

SMILES: C#CCC(=O)NCO

atom,x (Å),y (Å),z (Å)
F1,1.666,1.341,2.013
C2,1.760,0.902,0.771
F3,2.084,1.927,-0.015
F4,2.753,0.013,0.711
C5,0.468,0.271,0.312
N6,-0.564,0.135,1.026
C7,-1.532,-0.570,0.169
C8,-0.852,-0.645,-1.210
O9,0.494,-0.170,-0.960
H10,-1.723,-1.552,0.598
H11,-2.469,-0.020,0.146
H12,-1.303,0.017,-1.945
H13,-0.780,-1.650,-1.614

Bonds of each atom but hydrogen, with their lengths:
F1: C2 1.321
C2: F1 1.321, F3 1.332, F4 1.334, C5 1.509
F3: C2 1.332
F4: C2 1.334
C5: C2 1.509, N6 1.262, O9 1.347
N6: C5 1.262, C7 1.473
C7: N6 1.473, C8 1.539, H10 1.089, H11 1.087
C8: C7 1.539, O9 1.449, H12 1.087, H13 1.086
O9: C5 1.347, C8 1.449

Double bond: C5=N6

SMILES: FC(F)(F)C1=NCCO1